Calculated positions (Å), relaxed molecules. Atoms in no particular order

Positions:
C1 -0.775 -0.895 0.437
H2 -2.664 3.260 -2.254
C3 1.243 -1.956 1.375
H4 -0.379 2.279 0.413
H5 1.713 1.791 -0.911
H6 -2.192 3.535 -0.575
H7 -0.210 0.480 -2.892
H8 2.607 -0.558 2.321
C9 -0.982 2.059 -1.615
C10 -1.145 1.009 -2.707
H11 -2.247 0.574 0.490
H12 -1.895 0.272 -2.421
O13 0.822 -3.218 1.678
C14 1.490 -0.204 -0.340
H15 2.531 -0.434 -0.536
C16 1.033 1.030 -0.541
C17 1.453 -3.579 2.830
H18 0.613 -2.119 -0.608
C19 0.638 -1.334 0.157
H20 2.878 -2.601 4.143
C21 2.125 -1.520 2.310
C22 2.262 -2.584 3.262
H23 -1.438 -1.649 0.843
H24 -3.071 2.071 -1.026
C25 -1.219 0.345 0.238
H26 1.226 -4.561 3.202
C27 -0.386 1.460 -0.319
C28 -2.302 2.773 -1.348
H29 -1.466 1.474 -3.640
H30 -0.261 2.806 -1.963

SMILES: CC(C)[C@H]1C=C[C@H](c2ccco2)C=C1

---

Positions:
C1 -0.213 0.575 -0.017
H2 1.726 -0.135 -0.169
O3 -0.250 -0.292 2.335
H4 0.271 0.448 2.658
C5 -0.506 0.175 -1.365
H6 -0.923 -0.489 -3.493
N7 1.164 0.359 0.514
H8 0.024 -1.497 0.704
C9 0.087 -0.461 1.008
H10 -0.660 1.498 0.322
C11 -0.723 -0.180 -2.498

SMILES: C#C[C@@H]1N[C@H]1O

---

Positions:
O1 -1.137 -0.972 0.289
H2 -0.043 0.609 -1.382
C3 2.666 0.395 -1.155
C4 3.158 -0.461 -2.047
F5 -0.056 -2.014 1.929
C6 -1.233 -1.815 1.323
C7 1.617 0.022 -0.164
H8 2.831 -1.491 -2.071
H9 3.894 -0.155 -2.776
H10 -1.735 2.329 0.786
H11 3.002 1.426 -1.128
C12 0.325 0.784 -0.370
H13 -3.401 -0.089 -0.092
F14 -2.080 -1.392 2.264
C15 -0.760 0.384 0.617
C16 -3.169 0.934 0.163
H17 0.524 1.852 -0.266
H18 -3.967 1.659 0.117
F19 2.083 0.328 1.121
C20 -1.944 1.296 0.531
H21 -0.347 0.402 1.628
H22 1.437 -1.053 -0.187
F23 -1.662 -2.980 0.867

SMILES: C=C[C@@H](F)C[C@@H](C=C)OC(F)(F)F

---

Positions:
H1 0.023 -2.913 -2.450
H2 -0.899 2.690 -0.066
C3 0.634 -0.319 0.236
C4 -1.816 -0.629 1.990
H5 2.479 -1.650 -1.126
C6 0.950 -0.173 -1.063
H7 -2.398 -1.102 1.198
H8 0.494 -1.313 -4.185
H9 -2.112 1.466 -0.507
H10 1.184 -1.112 0.734
H11 2.089 -3.030 -3.673
Si12 1.081 -2.115 -3.099
C13 -1.539 1.892 0.320
Si14 -0.589 0.592 1.288
H15 -2.510 -0.139 2.675
H16 0.853 0.711 3.298
H17 2.632 -0.376 -2.341
C18 1.921 -1.019 -1.817
H19 -0.239 1.280 -1.409
H20 -0.398 1.952 3.351
H21 1.021 2.168 2.321
H22 -1.305 -1.419 2.542
H23 -2.259 2.369 0.987
O24 0.399 0.754 -1.900
C25 0.305 1.435 2.695

SMILES: C[Si](C)(C)/C=C(\O)C[SiH3]